**Bond lengths and angles (calculated, gas phase, atoms numbered as in the SMILES, hydrogens last)**

**CN(/C=C/c1cccs1)Cc1ccc(Cl)cc1**

bond: length (Å)
C1-N2: 1.445
N2-C3: 1.378
C3=C4: 1.348
C4-C5: 1.451
C5:C6: 1.373
C6:C7: 1.422
C7:C8: 1.363
C8:S9: 1.717
N2-C10: 1.455
C10-C11: 1.512
C11:C12: 1.397
C12:C13: 1.388
C13:C14: 1.390
C14-Cl15: 1.731
C14:C16: 1.386
C16:C17: 1.391
S9:C5: 1.729
C17:C11: 1.392
C1-H18: 1.089
C1-H19: 1.096
C1-H20: 1.088
C3-H21: 1.085
C4-H22: 1.082
C6-H23: 1.080
C7-H24: 1.079
C8-H25: 1.076
C10-H26: 1.091
C10-H27: 1.091
C12-H28: 1.082
C13-H29: 1.080
C16-H30: 1.080
C17-H31: 1.083

angle: value (degrees)
C1-N2-C3: 117.5
C1-N2-C10: 115.4
C3-N2-C10: 116.9
N2-C3-C4: 126.8
C3-C4-C5: 123.8
C4-C5-C6: 126.8
C4-C5-S9: 123.0
C6-C5-S9: 110.2
C5-C6-C7: 113.4
C6-C7-C8: 112.5
C7-C8-S9: 111.5
C8-S9-C5: 92.5
N2-C10-C11: 113.9
C10-C11-C12: 120.7

**CN(/C=C\c1cccs1)Cc1ccc(Cl)cc1**

bond: length (Å)
C1-N2: 1.455
N2-C3: 1.397
C3=C4: 1.349
C4-C5: 1.452
C5:C6: 1.376
C6:C7: 1.419
C7:C8: 1.366
C8:S9: 1.710
N2-C10: 1.456
C10-C11: 1.510
C11:C12: 1.394
C12:C13: 1.389
C13:C14: 1.389
C14-Cl15: 1.732
C14:C16: 1.387
C16:C17: 1.391
S9:C5: 1.728
C17:C11: 1.392
C1-H18: 1.098
C1-H19: 1.088
C1-H20: 1.087
C3-H21: 1.085
C4-H22: 1.082
C6-H23: 1.078
C7-H24: 1.079
C8-H25: 1.076
C10-H26: 1.099
C10-H27: 1.088
C12-H28: 1.083
C13-H29: 1.080
C16-H30: 1.080
C17-H31: 1.082

angle: value (degrees)
C1-N2-C3: 113.2
C1-N2-C10: 111.9
C3-N2-C10: 116.5
N2-C3-C4: 128.8
C3-C4-C5: 129.1
C4-C5-C6: 131.1
C4-C5-S9: 118.8
C6-C5-S9: 110.1
C5-C6-C7: 113.2
C6-C7-C8: 112.7
C7-C8-S9: 111.4
C8-S9-C5: 92.7
N2-C10-C11: 113.3
C10-C11-C12: 119.4